Conformers (calculated, gas phase, atoms numbered as in the SMILES, hydrogens last, from a machine-learned potential, ±0.4 kJ/mol):

**Cc1ccc(/C=N/C(=O)CCC(=O)O)cc1**

conformer: shape | relative energy (kJ/mol)
1: C4-C5-C6-N7 -179°; C6-N7-C8-O9 56°; N7-C8-C10-C11 158°; C8-C10-C11-C12 -64°; C10-C11-C12-O13 -2° | 0.0
2: C4-C5-C6-N7 -179°; C6-N7-C8-O9 53°; N7-C8-C10-C11 165°; C8-C10-C11-C12 -65°; C10-C11-C12-O13 -7° | 0.1
3: C4-C5-C6-N7 4°; C6-N7-C8-O9 -42°; N7-C8-C10-C11 6°; C8-C10-C11-C12 -66°; C10-C11-C12-O13 -24° | 7.7

**Cc1ccc(/C=N\C(=O)CCC(=O)O)cc1**

1: C4-C5-C6-N7 176°; C6-N7-C8-O9 92°; N7-C8-C10-C11 -170°; C8-C10-C11-C12 -67°; C10-C11-C12-O13 -24° | 0.0
2: C4-C5-C6-N7 -8°; C6-N7-C8-O9 95°; N7-C8-C10-C11 -170°; C8-C10-C11-C12 -67°; C10-C11-C12-O13 -24° | 0.2
3: C4-C5-C6-N7 -21°; C6-N7-C8-O9 100°; N7-C8-C10-C11 179°; C8-C10-C11-C12 178°; C10-C11-C12-O13 -3° | 8.7
4: C4-C5-C6-N7 156°; C6-N7-C8-O9 100°; N7-C8-C10-C11 179°; C8-C10-C11-C12 179°; C10-C11-C12-O13 -3° | 8.8
5: C4-C5-C6-N7 -23°; C6-N7-C8-O9 100°; N7-C8-C10-C11 -173°; C8-C10-C11-C12 -172°; C10-C11-C12-O13 8° | 9.0